Bond strengths, calculated (gas phase, 298.15 K, from a machine-learned potential, ±0.5 kcal/mol):

NCC#CCC=O:

bond	radicals formed	bond dissociation enthalpy (kcal/mol)
C-C	[CH2]N + [C]#CCC=O	117.1
C-C	[C]#CCN + [CH2]C=O	115.8
N-H	[NH]CC#CCC=O + [H]	101.4
C-H	NCC#CC[C]=O + [H]	89.8
C-H	NCC#C[CH]C=O + [H]	81.9
C-H	N[CH]C#CCC=O + [H]	81.6
C-N	[NH2] + [CH2]C#CCC=O	73.8
C-C	[CH2]C#CCN + [CH]=O	70.8

COC(=O)CC(=O)Cl:

bond	radicals formed	bond dissociation enthalpy (kcal/mol)
C-O	C[O] + O=[C]CC(=O)Cl	101.0
C-H	[CH2]OC(=O)CC(=O)Cl + [H]	100.2
C-H	COC(=O)[CH]C(=O)Cl + [H]	95.9
C-O	[CH3] + [O]C(=O)CC(=O)Cl	90.2
C-C	CO[C]=O + [CH2]C(=O)Cl	85.8
C-Cl	COC(=O)C[C]=O + [Cl]	83.4
C-C	[CH2]C(=O)OC + O=[C]Cl	79.5

CSCNCCl:

bond	radicals formed	bond dissociation enthalpy (kcal/mol)
N-H	CSC[N]CCl + [H]	99.1
C-H	CSCN[CH]Cl + [H]	96.4
C-H	[CH2]SCNCCl + [H]	94.4
C-H	CS[CH]NCCl + [H]	91.1
C-N	CSC[NH] + [CH2]Cl	86.0
C-Cl	[CH2]NCSC + [Cl]	81.7
C-N	[CH2]SC + [NH]CCl	79.8
C-S	[CH3] + [S]CNCCl	74.4
C-S	C[S] + [CH2]NCCl	67.8

CN(C)c1cc(N)no1:

bond	radicals formed	bond dissociation enthalpy (kcal/mol)
C-H	CN(C)c1[c]c(N)no1 + [H]	121.1
C-N	CN(C)c1c[c]no1 + [NH2]	109.0
C-N	C[N]C + Nc1c[c]on1	105.2
N-H	CN(C)c1cc([NH])no1 + [H]	93.7
C-H	[CH2]N(C)c1cc(N)no1 + [H]	92.5
C-N	[CH3] + C[N]c1cc(N)no1	68.4

ON=Cc1cn[nH]c1:

bond	radicals formed	bond dissociation enthalpy (kcal/mol)
C-C	[CH]=NO + [c]1cn[nH]c1	120.8
C-H	ON=Cc1[c][nH]nc1 + [H]	120.4
C-H	ON=Cc1[c]n[nH]c1 + [H]	117.6
C-H	ON=[C]c1cn[nH]c1 + [H]	105.8
N-H	ON=CC1=C[N]N=C1 + [H]	103.8
O-H	[O]N=Cc1cn[nH]c1 + [H]	83.8
N-O	[OH] + [N]=Cc1cn[nH]c1	64.1